## Calculated reaction enthalpies from bond strengths (isolated molecules, 298.15 K, bond dissociation enthalpies in kcal/mol, ±0.5 kcal/mol)

CS(=O)(=O)CC(=O)C=CCCl + C -> CC(=O)CS(C)(=O)=O + C=CCCl; broken C-C in CS(=O)(=O)CC(=O)C=CCCl 99.4, C-H in C 104.7; formed C-C in CC(=O)CS(C)(=O)=O 88.1, C-H in C=CCCl 111.6; ΔH 204.1 - 199.7 = 4.4 kcal/mol